**Reaction energies, calculated (gas phase, 298.15 K, ±0.8 kcal/mol)**

| reaction | reaction enthalpy (kcal/mol) |
| --- | --- |
| CSc1cccc(CCF)c1 + chlorine, ClCl -> CSc1cccc(C(Cl)CF)c1 + hydrogen chloride, Cl | -27.2 |
| CSc1cccc(CCF)c1 + hydrogen peroxide, OO -> CS(=O)c1cccc(CCF)c1 + water, O | -50.7 |
| CSc1cccc(CCF)c1 + methane, C -> CCF + CSc1cccc(C)c1 | 3.2 |
| CSc1cccc(CCF)c1 + methane, C -> CCc1cccc(SC)c1 + fluoromethane, CF | 6.0 |
| CSc1cccc(CCc2ccccc2)c1 + chlorine, ClCl -> CSc1cc(Cl)cc(CCc2ccccc2)c1 + hydrogen chloride, Cl | -29.7 |
| CSc1cccc(CCc2ccccc2)c1 + nitric acid, O[N+](=O)[O-] -> CSc1cccc(CCc2cccc([N+](=O)[O-])c2)c1 + water, O | -30.6 |
| CSc1cccc(CCc2ccccc2)c1 + chlorine, ClCl -> CSc1cccc(CC(Cl)c2ccccc2)c1 + hydrogen chloride, Cl | -28.1 |
| CSc1cccc(CCc2ccccc2)c1 + chlorine, ClCl -> CSc1cccc(C(Cl)Cc2ccccc2)c1 + hydrogen chloride, Cl | -29.6 |